Conformers (calculated, gas phase, atoms numbered as in the SMILES, hydrogens last, from a machine-learned potential, ±0.1 kcal/mol)

**CN(C)[C@@H]1CCC=C1c1cccs1**

conformer,shape,ΔE (kcal/mol)
1,C1-N2-C4-C5 -71°; C7-C8-C9-C10 -163°,0.00
2,C1-N2-C4-C5 -63°; C7-C8-C9-C10 173°,0.39
3,C1-N2-C4-C5 66°; C7-C8-C9-C10 155°,1.86
4,C1-N2-C4-C5 157°; C7-C8-C9-C10 158°,2.41

**COC(=O)C1=CCC[C@@H]1C(=O)O**

conformer,shape,ΔE (kcal/mol)
1,C1-O2-C3-O4 -2°; O2-C3-C5-C6 -10°; C8-C9-C10-O11 0°; C9-C10-O12-H22 6°; hydrogen bond O12-H···O4 1.82 Å,0.00
2,C1-O2-C3-O4 0°; O2-C3-C5-C6 -5°; C8-C9-C10-O11 -85°; C9-C10-O12-H22 -178°,1.66
3,C1-O2-C3-O4 2°; O2-C3-C5-C6 173°; C8-C9-C10-O11 -86°; C9-C10-O12-H22 -177°,2.01

**COC(=O)C1=CCC[C@@H]1C(C)=O**

conformer,shape,ΔE (kcal/mol)
1,C1-O2-C3-O4 -1°; O2-C3-C5-C6 -6°; C8-C9-C10-C11 136°,0.00
2,C1-O2-C3-O4 2°; O2-C3-C5-C6 170°; C8-C9-C10-C11 116°,1.19
3,C1-O2-C3-O4 0°; O2-C3-C5-C6 172°; C8-C9-C10-C11 -76°,1.65
4,C1-O2-C3-O4 0°; O2-C3-C5-C6 -13°; C8-C9-C10-C11 -84°,1.77

**COC(=O)C1=CCC[C@@H]1C(C)C**

conformer,shape,ΔE (kcal/mol)
1,C1-O2-C3-O4 0°; O2-C3-C5-C6 2°; C8-C9-C10-C11 72°,0.00
2,C1-O2-C3-O4 0°; O2-C3-C5-C6 -174°; C8-C9-C10-C11 -53°,0.56
3,C1-O2-C3-O4 1°; O2-C3-C5-C6 15°; C8-C9-C10-C11 -163°,1.07
4,C1-O2-C3-O4 2°; O2-C3-C5-C6 20°; C8-C9-C10-C11 -55°,1.38

**COC(=O)C1=CCC[C@@H]1C=O**

conformer,shape,ΔE (kcal/mol)
1,C1-O2-C3-O4 -1°; O2-C3-C5-C6 -6°; C8-C9-C10-O11 0°,0.00
2,C1-O2-C3-O4 0°; O2-C3-C5-C6 177°; C8-C9-C10-O11 2°,0.76
3,C1-O2-C3-O4 0°; O2-C3-C5-C6 8°; C8-C9-C10-O11 -6°,0.86
4,C1-O2-C3-O4 3°; O2-C3-C5-C6 -179°; C8-C9-C10-O11 -111°,1.54
5,C1-O2-C3-O4 0°; O2-C3-C5-C6 -8°; C8-C9-C10-O11 107°,2.11

**COC(=O)C1=CCC[C@@H]1CC#N**

conformer,shape,ΔE (kcal/mol)
1,C1-O2-C3-O4 -1°; O2-C3-C5-C6 -5°; C8-C9-C10-C11 -53°,0.00
2,C1-O2-C3-O4 0°; O2-C3-C5-C6 9°; C8-C9-C10-C11 59°,0.93
3,C1-O2-C3-O4 0°; O2-C3-C5-C6 177°; C8-C9-C10-C11 -54°,1.22
4,C1-O2-C3-O4 1°; O2-C3-C5-C6 -172°; C8-C9-C10-C11 -65°,2.04